**Enthalpies of homolysis (calculated, isolated molecules, 298.15 K, machine-learned potential, ±0.5 kcal/mol)**

COc1cccnc1Cc1ccccc1

bond	radicals formed	enthalpy of homolysis (kcal/mol)
C-H	COc1c[c]cnc1Cc1ccccc1 + hydrogen atom, [H]	112.9
C-H	COc1cccnc1Cc1[c]cccc1 + hydrogen atom, [H]	112.8
C-H	COc1cccnc1Cc1cc[c]cc1 + hydrogen atom, [H]	112.7
C-H	COc1cccnc1Cc1c[c]ccc1 + hydrogen atom, [H]	112.3
C-H	COc1[c]ccnc1Cc1ccccc1 + hydrogen atom, [H]	111.9
C-H	COc1cc[c]nc1Cc1ccccc1 + hydrogen atom, [H]	108.6
C-O	methoxy radical, C[O] + [c]1cccnc1Cc1ccccc1	101.9
C-H	[CH2]Oc1cccnc1Cc1ccccc1 + hydrogen atom, [H]	97.7
C-C	[CH2]c1ncccc1OC + phenyl radical, [c]1ccccc1	91.5
C-C	COc1[c]nccc1 + benzyl radical, [CH2]c1ccccc1	86.2
C-H	COc1cccnc1[CH]c1ccccc1 + hydrogen atom, [H]	82.1
C-O	methyl radical, [CH3] + [O]c1cccnc1Cc1ccccc1	64.0

COc1cccnc1NC(C)=O

bond	radicals formed	enthalpy of homolysis (kcal/mol)
C-H	COc1c[c]cnc1NC(C)=O + hydrogen atom, [H]	114.1
C-H	COc1[c]ccnc1NC(C)=O + hydrogen atom, [H]	112.6
C-H	COc1cc[c]nc1NC(C)=O + hydrogen atom, [H]	109.0
C-N	COc1[c]nccc1 + CC([NH])=O	106.7
N-H	COc1cccnc1[N]C(C)=O + hydrogen atom, [H]	101.2
C-O	methoxy radical, C[O] + CC(=O)Nc1[c]cccn1	100.1
C-H	[CH2]Oc1cccnc1NC(C)=O + hydrogen atom, [H]	98.5
C-H	[CH2]C(=O)Nc1ncccc1OC + hydrogen atom, [H]	97.9
C-C	COc1cccnc1N[C]=O + methyl radical, [CH3]	88.8
C-N	COc1cccnc1[NH] + acetyl radical, C[C]=O	84.9
C-O	methyl radical, [CH3] + CC(=O)Nc1ncccc1[O]	58.8

COc1cccnc1OC

bond	radicals formed	enthalpy of homolysis (kcal/mol)
C-H	COc1c[c]cnc1OC + hydrogen atom, [H]	114.0
C-H	COc1[c]ccnc1OC + hydrogen atom, [H]	112.6
C-H	COc1cc[c]nc1OC + hydrogen atom, [H]	109.3
C-O	methoxy radical, C[O] + COc1[c]cccn1	100.5
C-O	COc1[c]nccc1 + methoxy radical, C[O]	100.3
C-H	[CH2]Oc1ncccc1OC + hydrogen atom, [H]	98.3
C-H	[CH2]Oc1cccnc1OC + hydrogen atom, [H]	97.7
C-O	COc1cccnc1[O] + methyl radical, [CH3]	67.2
C-O	methyl radical, [CH3] + COc1ncccc1[O]	61.2

COc1cccnc1OP(=O)(O)O

bond	radicals formed	enthalpy of homolysis (kcal/mol)
O-P	COc1cccnc1O[P](=O)O + hydroxyl radical, [OH]	123.1
O-H	COc1cccnc1OP([O])(=O)O + hydrogen atom, [H]	115.4
C-H	COc1c[c]cnc1OP(=O)(O)O + hydrogen atom, [H]	114.7
C-H	COc1[c]ccnc1OP(=O)(O)O + hydrogen atom, [H]	113.2
C-H	COc1cc[c]nc1OP(=O)(O)O + hydrogen atom, [H]	111.3
C-O	COc1[c]nccc1 + [O]P(=O)(O)O	106.1
C-O	methoxy radical, C[O] + O=P(O)(O)Oc1[c]cccn1	102.3
C-H	[CH2]Oc1cccnc1OP(=O)(O)O + hydrogen atom, [H]	98.6
O-P	COc1cccnc1[O] + O=[P](O)O	94.5
C-O	methyl radical, [CH3] + [O]c1cccnc1OP(=O)(O)O	65.4

COc1ncccc1C

bond	radicals formed	enthalpy of homolysis (kcal/mol)
C-H	COc1nc[c]cc1C + hydrogen atom, [H]	114.3
C-H	COc1ncc[c]c1C + hydrogen atom, [H]	112.4
C-H	COc1n[c]ccc1C + hydrogen atom, [H]	108.3
C-C	COc1[c]cccn1 + methyl radical, [CH3]	106.0
C-O	methoxy radical, C[O] + Cc1[c]nccc1	104.7
C-H	[CH2]Oc1ncccc1C + hydrogen atom, [H]	98.4
C-H	[CH2]c1cccnc1OC + hydrogen atom, [H]	89.5
C-O	methyl radical, [CH3] + Cc1cccnc1[O]	71.7

COc1ncccc1C(C)C

bond	radicals formed	enthalpy of homolysis (kcal/mol)
C-H	COc1nc[c]cc1C(C)C + hydrogen atom, [H]	114.2
C-H	COc1ncc[c]c1C(C)C + hydrogen atom, [H]	111.5
C-H	COc1n[c]ccc1C(C)C + hydrogen atom, [H]	108.3
C-O	methoxy radical, C[O] + CC(C)c1[c]nccc1	103.5
C-C	COc1[c]cccn1 + isopropyl radical, C[CH]C	102.9
C-H	[CH2]C(C)c1cccnc1OC + hydrogen atom, [H]	101.5
C-H	[CH2]Oc1ncccc1C(C)C + hydrogen atom, [H]	98.3
C-H	COc1ncccc1[C](C)C + hydrogen atom, [H]	88.8
C-C	C[CH]c1cccnc1OC + methyl radical, [CH3]	75.7
C-O	methyl radical, [CH3] + CC(C)c1cccnc1[O]	71.4

COc1ncccc1N

bond	radicals formed	enthalpy of homolysis (kcal/mol)
C-H	COc1nc[c]cc1N + hydrogen atom, [H]	114.0
C-H	COc1ncc[c]c1N + hydrogen atom, [H]	113.2
C-H	COc1n[c]ccc1N + hydrogen atom, [H]	109.4
C-N	COc1[c]cccn1 + amino radical, [NH2]	106.4
C-O	methoxy radical, C[O] + Nc1[c]nccc1	104.2
C-H	[CH2]Oc1ncccc1N + hydrogen atom, [H]	98.4
N-H	COc1ncccc1[NH] + hydrogen atom, [H]	89.3
C-O	methyl radical, [CH3] + Nc1cccnc1[O]	62.0

COc1ncccc1N(C)C

bond	radicals formed	enthalpy of homolysis (kcal/mol)
C-H	COc1nc[c]cc1N(C)C + hydrogen atom, [H]	113.8
C-H	COc1ncc[c]c1N(C)C + hydrogen atom, [H]	111.9
C-H	COc1n[c]ccc1N(C)C + hydrogen atom, [H]	109.0
C-O	methoxy radical, C[O] + CN(C)c1[c]nccc1	99.9
C-H	[CH2]Oc1ncccc1N(C)C + hydrogen atom, [H]	98.3
C-N	COc1[c]cccn1 + C[N]C	94.6
C-H	[CH2]N(C)c1cccnc1OC + hydrogen atom, [H]	91.4
C-N	C[N]c1cccnc1OC + methyl radical, [CH3]	69.3
C-O	methyl radical, [CH3] + CN(C)c1cccnc1[O]	62.3